Dissociation curves (computed, gas phase, molecules kept rigid in the shapes that they have in contact, zero with the same shapes far apart, ±0.4 kJ/mol)

pyridinium (c1cc[nH+]cc1) and bromomethane (CBr), H···Br:

{"distance_angstrom": 1.94, "energy_kj_per_mol": -25.8}
{"distance_angstrom": 2.14, "energy_kj_per_mol": -41.7}
{"distance_angstrom": 2.34, "energy_kj_per_mol": -45.2}
{"distance_angstrom": 2.54, "energy_kj_per_mol": -43.2}
{"distance_angstrom": 2.74, "energy_kj_per_mol": -38.9}
{"distance_angstrom": 3.04, "energy_kj_per_mol": -31.8}
{"distance_angstrom": 3.34, "energy_kj_per_mol": -25.5}
{"distance_angstrom": 3.84, "energy_kj_per_mol": -17.9}
{"distance_angstrom": 4.34, "energy_kj_per_mol": -13.0}
{"distance_angstrom": 5.34, "energy_kj_per_mol": -7.5}
{"distance_angstrom": 6.34, "energy_kj_per_mol": -4.7}
{"distance_angstrom": 8.34, "energy_kj_per_mol": -2.6}

NCS(N)(=O)=O and hydrogen fluoride (F), N···H:

{"distance_angstrom": 1.28, "energy_kj_per_mol": -15.2}
{"distance_angstrom": 1.48, "energy_kj_per_mol": -52.6}
{"distance_angstrom": 1.68, "energy_kj_per_mol": -60.3}
{"distance_angstrom": 1.88, "energy_kj_per_mol": -56.2}
{"distance_angstrom": 2.08, "energy_kj_per_mol": -47.9}
{"distance_angstrom": 2.38, "energy_kj_per_mol": -34.4}
{"distance_angstrom": 2.68, "energy_kj_per_mol": -22.9}
{"distance_angstrom": 3.18, "energy_kj_per_mol": -10.1}
{"distance_angstrom": 3.68, "energy_kj_per_mol": -3.5}
{"distance_angstrom": 4.68, "energy_kj_per_mol": 0.7}
{"distance_angstrom": 5.68, "energy_kj_per_mol": 1.2}
{"distance_angstrom": 7.68, "energy_kj_per_mol": 0.7}